Conformers, calculated (isolated molecules, atoms numbered as in the SMILES, hydrogens last, ±0.4 kJ/mol)

C=C(Cl)CO/C=C\[S@@](C)=O

conformer	shape	energy above the lowest (kJ/mol)
1	C1-C2-C4-O5 -5°; C2-C4-O5-C6 -80°; C4-O5-C6-C7 159°; C6-C7-S8-C9 83°	0.0
2	C1-C2-C4-O5 1°; C2-C4-O5-C6 80°; C4-O5-C6-C7 179°; C6-C7-S8-C9 78°	2.6
3	C1-C2-C4-O5 -123°; C2-C4-O5-C6 66°; C4-O5-C6-C7 -174°; C6-C7-S8-C9 75°	3.7
4	C1-C2-C4-O5 -5°; C2-C4-O5-C6 -82°; C4-O5-C6-C7 7°; C6-C7-S8-C9 123°	5.7
5	C1-C2-C4-O5 122°; C2-C4-O5-C6 -67°; C4-O5-C6-C7 157°; C6-C7-S8-C9 80°	5.7

CC(=O)O[C@@H](CS(C)(=O)=O)C(C)C

conformer	shape	energy above the lowest (kJ/mol)
1	C1-C2-O4-C5 -171°; C2-O4-C5-C6 106°; O4-C5-C6-S7 -65°; C5-C6-S7-C8 -58°; O4-C5-C11-C12 64°	0.0
2	C1-C2-O4-C5 178°; C2-O4-C5-C6 79°; O4-C5-C6-S7 65°; C5-C6-S7-C8 -66°; O4-C5-C11-C12 -176°	6.7
3	C1-C2-O4-C5 175°; C2-O4-C5-C6 79°; O4-C5-C6-S7 180°; C5-C6-S7-C8 160°; O4-C5-C11-C12 -63°	6.8
4	C1-C2-O4-C5 176°; C2-O4-C5-C6 80°; O4-C5-C6-S7 -138°; C5-C6-S7-C8 85°; O4-C5-C11-C12 61°	7.3
5	C1-C2-O4-C5 -169°; C2-O4-C5-C6 123°; O4-C5-C6-S7 -78°; C5-C6-S7-C8 178°; O4-C5-C11-C12 63°	10.0

CC(C)(C)CC(=O)CC(F)F

conformer	shape	energy above the lowest (kJ/mol)
1	C1-C2-C5-C6 176°; C2-C5-C6-O7 82°; C5-C6-C8-C9 157°; C6-C8-C9-F10 -72°	0.0
2	C1-C2-C5-C6 179°; C2-C5-C6-O7 2°; C5-C6-C8-C9 112°; C6-C8-C9-F10 178°	0.8
3	C1-C2-C5-C6 174°; C2-C5-C6-O7 74°; C5-C6-C8-C9 -173°; C6-C8-C9-F10 -168°	2.9
4	C1-C2-C5-C6 -65°; C2-C5-C6-O7 88°; C5-C6-C8-C9 -107°; C6-C8-C9-F10 65°	3.3

C[S@@](=O)[C@@H](c1ccccc1)c1ccc(N)cc1

conformer	shape	energy above the lowest (kJ/mol)
1	C1-S2-C4-C5 61°; S2-C4-C5-C6 -125°; S2-C4-C11-C12 -111°; C13-C14-N15-H29 156°	0.0
2	C1-S2-C4-C5 62°; S2-C4-C5-C6 53°; S2-C4-C11-C12 70°; C13-C14-N15-H29 156°	0.5
3	C1-S2-C4-C5 172°; S2-C4-C5-C6 44°; S2-C4-C11-C12 107°; C13-C14-N15-H29 -26°	1.2
4	C1-S2-C4-C5 174°; S2-C4-C5-C6 44°; S2-C4-C11-C12 110°; C13-C14-N15-H29 27°	1.2
5	C1-S2-C4-C5 59°; S2-C4-C5-C6 61°; S2-C4-C11-C12 132°; C13-C14-N15-H29 26°	6.1

C[S@@](=O)[C@H](c1ccccc1)c1ccc(N)cc1

conformer	shape	energy above the lowest (kJ/mol)
1	C1-S2-C4-C5 -169°; S2-C4-C5-C6 71°; S2-C4-C11-C12 -126°; C13-C14-N15-H29 157°	0.0
2	C1-S2-C4-C5 -55°; S2-C4-C5-C6 110°; S2-C4-C11-C12 50°; C13-C14-N15-H29 -26°	1.6
3	C1-S2-C4-C5 -50°; S2-C4-C5-C6 -49°; S2-C4-C11-C12 89°; C13-C14-N15-H29 -155°	3.4
4	C1-S2-C4-C5 -173°; S2-C4-C5-C6 140°; S2-C4-C11-C12 -112°; C13-C14-N15-H29 -26°	3.9
5	C1-S2-C4-C5 -171°; S2-C4-C5-C6 116°; S2-C4-C11-C12 51°; C13-C14-N15-H29 27°	5.1

CCN1[C@@H](O)C[C@](Cl)(S(C)(=O)=O)[C@H]1OC

conformer	shape	energy above the lowest (kJ/mol)
1	C1-C2-N3-C4 164°; N3-C4-O5-H22 50°; C6-C7-S9-C10 77°; C7-C13-O14-C15 -108°; hydrogen bond O5-H···O14 2.16 Å	0.0
2	C1-C2-N3-C4 -163°; N3-C4-O5-H22 45°; C6-C7-S9-C10 66°; C7-C13-O14-C15 -95°	2.3
3	C1-C2-N3-C4 -66°; N3-C4-O5-H22 45°; C6-C7-S9-C10 63°; C7-C13-O14-C15 -91°	4.0
4	C1-C2-N3-C4 -159°; N3-C4-O5-H22 47°; C6-C7-S9-C10 173°; C7-C13-O14-C15 -98°	4.4
5	C1-C2-N3-C4 -72°; N3-C4-O5-H22 44°; C6-C7-S9-C10 69°; C7-C13-O14-C15 -90°	6.2